# Geometry, computed (gas phase, Å, at the energy minimum)

39
C14H16BN3O5
C 0.98 -0.57 0.12
C -0.21 0.06 2.94
C 3.97 1.43 2.82
C 0.96 0.67 2.14
H 3.67 1.61 1.78
H -0.75 -0.75 2.45
H -0.91 0.83 3.25
H -0.11 -2.35 -4.27
H 2.61 -1.89 -0.34
H 5.02 1.13 2.82
H 1.61 1.69 3.92
N -2.68 1.07 -1.24
C 1.17 -1.85 -1.92
O -2.43 2.25 -1.40
N 3.17 0.42 3.49
H -0.76 0.67 0.33
H 0.80 1.60 1.58
C -2.45 -0.26 -3.30
C -0.63 -1.64 -3.63
B -3.79 0.24 -3.96
H 0.49 -0.19 5.08
C -0.22 -0.02 -0.29
N -1.76 -1.16 -4.08
H -3.41 -0.85 -5.47
C -1.96 0.11 -2.08
H 3.32 -0.48 3.04
H 3.89 2.37 3.36
H 1.18 -1.33 3.91
O 1.59 -0.28 1.28
H -5.38 1.33 -3.80
C -0.74 -0.39 -1.55
O -4.59 1.11 -3.30
C 1.77 0.72 3.46
O -3.44 0.61 -0.40
C -0.06 -1.31 -2.38
C 0.80 -0.32 4.05
H 1.70 -2.56 -2.55
C 1.67 -1.49 -0.71
O -4.11 -0.24 -5.19
SMILES: CN[C@@H]1CC[C@@H]1Oc1ccc2cnc(B(O)O)c([N+](=O)[O-])c2c1